Calculated tautomers (gas phase, 298.15 K, from a machine-learned potential, ±0.02 eV)

| tautomer A | tautomer B | ΔH (A to B) (eV) | ΔG (A to B) (eV) |
| --- | --- | --- | --- |
| COC=C(O)c1cccc(N)c1 | COCC(=O)c1cccc(N)c1 | -0.277 | -0.269 |
| COCC(=O)C1=CC=CC(=O)C1 | COCC(=O)c1cccc(O)c1 | -0.760 | -0.723 |
| COC=C(O)C1=CC=CC(=O)C1 | COCC(=O)c1cccc(O)c1 | -0.911 | -0.871 |
| COC=C(O)c1cccc(O)c1 | COCC(=O)c1cccc(O)c1 | -0.272 | -0.262 |
| COC=C(O)c1cccc(OC)c1 | COCC(=O)c1cccc(OC)c1 | -0.286 | -0.275 |
| COC=C(O)c1cccc(S(C)(=O)=O)c1 | COCC(=O)c1cccc(S(C)(=O)=O)c1 | -0.217 | -0.204 |